## Calculated electron affinities of radicals (gas phase, 298.15 K, from a machine-learned potential, ±2 kJ/mol)

| radical | anion | electron affinity (kJ/mol) |
| --- | --- | --- |
| CC(C)c1ccc(C[NH])nc1 | CC(C)c1ccc(C[NH-])nc1 | 95 |
| CC(C)c1ccc(C[O])cn1 | CC(C)c1ccc(C[O-])cn1 | 225 |
| CC(C)c1ccc(C([NH])=O)cn1 | CC(C)c1ccc(C([NH-])=O)cn1 | 311 |